**Reaction energies, calculated (isolated molecules, 298.15 K, ±0.6 kcal/mol)**

| reaction | type | ΔH (kcal/mol) |
| --- | --- | --- |
| O=C1NCC1CCl ⇌ C=C1CNC1=O + hydrogen chloride, Cl | loss of hydrogen chloride | 16.7 |
| O=C1NCC1CO + chlorine, ClCl ⇌ O=C1NCC1(Cl)CO + hydrogen chloride, Cl | chlorination of a saturated carbon | -28.7 |
| O=C1NCC1S + chlorine, ClCl ⇌ O=C1NC(Cl)C1S + hydrogen chloride, Cl | chlorination of a saturated carbon | -30.4 |
| O=C1NCC1[N+](=O)[O-] + chlorine, ClCl ⇌ O=C1NC(Cl)C1[N+](=O)[O-] + hydrogen chloride, Cl | chlorination of a saturated carbon | -29.0 |
| O=C1NCC1[SiH3] + chlorine, ClCl ⇌ O=C1NCC1([SiH3])Cl + hydrogen chloride, Cl | chlorination of a saturated carbon | -26.1 |
| C#CC1CCC(=O)N1 + methane, C ⇌ acetylene, C#C + CC1CCC(=O)N1 | exchange of groups with methane | 3.5 |
| C#CCC1CCC(=O)N1 + chlorine, ClCl ⇌ C#CCC1(Cl)CCC(=O)N1 + hydrogen chloride, Cl | chlorination of a saturated carbon | -33.1 |
| C=CC1CCC(=O)N1 + chlorine, ClCl ⇌ C=CC1NC(=O)CC1Cl + hydrogen chloride, Cl | chlorination of a saturated carbon | -29.1 |